Bond dissociation enthalpies, calculated (isolated molecules, 298.15 K, some bonds left out, ±1.9 kJ/mol):

**CN(C)c1ncc[nH]1**

bond: radicals formed, bond dissociation enthalpy (kJ/mol)
N-H: CN(C)C1=NC=C[N]1 + [H] (hydrogen atom), 319.1
C-H: [CH2]N(C)c1ncc[nH]1 + [H] (hydrogen atom), 380.2
C-N: C[N]C + [c]1ncc[nH]1, 426.6
C-H: CN(C)c1n[c]c[nH]1 + [H] (hydrogen atom), 491.6
C-H: CN(C)c1nc[c][nH]1 + [H] (hydrogen atom), 501.6

**CN(C)CC(=O)NO**

N-O: CN(C)CC([NH])=O + [OH] (hydroxyl radical), 307.1
C-N: C[N]C + [CH2]C(=O)NO, 321.5
C-N: [CH3] (methyl radical) + C[N]CC(=O)NO, 327.0
C-N: CN(C)C[C]=O + [NH]O, 329.7
O-H: CN(C)CC(=O)N[O] + [H] (hydrogen atom), 344.1
N-H: CN(C)CC(=O)[N]O + [H] (hydrogen atom), 369.1
C-H: CN(C)[CH]C(=O)NO + [H] (hydrogen atom), 378.1
C-H: [CH2]N(C)CC(=O)NO + [H] (hydrogen atom), 390.1

**CC(C)OC(=O)CC#N**

C-C: CC(C)O[C]=O + [CH2]C#N, 345.4
C-C: [CH3] (methyl radical) + C[CH]OC(=O)CC#N, 378.7
C-H: CC(C)OC(=O)[CH]C#N + [H] (hydrogen atom), 381.9
C-O: C[CH]C (isopropyl radical) + N#CCC([O])=O, 392.0
C-H: C[C](C)OC(=O)CC#N + [H] (hydrogen atom), 417.3
C-O: CC(C)[O] + N#CC[C]=O, 430.0
C-H: [CH2]C(C)OC(=O)CC#N + [H] (hydrogen atom), 431.5
C-C: [CH2]C(=O)OC(C)C + [C]#N, 474.6

**CSCCCCOO**

O-O: CSCCCC[O] + [OH] (hydroxyl radical), 184.2
C-O: [CH2]CCCSC + [O]O, 293.7
C-S: [CH3] (methyl radical) + OOCCCC[S], 301.4
C-S: C[S] + [CH2]CCCOO, 305.0
C-C: [CH2]SC + [CH2]CCOO, 340.1
O-H: CSCCCCO[O] + [H] (hydrogen atom), 354.6
C-C: [CH2]CSC + [CH2]COO, 371.7
C-H: CS[CH]CCCOO + [H] (hydrogen atom), 378.9
C-H: [CH2]SCCCCOO + [H] (hydrogen atom), 389.9
C-H: CSC[CH]CCOO + [H] (hydrogen atom), 403.1
C-H: CSCC[CH]COO + [H] (hydrogen atom), 414.1